Enthalpies of isomers of C7H11NO3 (calculated, gas phase, 298.15 K, ±0.9 kJ/mol)

| isomer | enthalpy above the lowest of these (kJ/mol) |
| --- | --- |
| C=C[C@@H](O)N/C=C\C(=O)OC | 0 |
| C=C[C@@H](O)N/C=C/C(=O)OC | 15 |